Electron affinities of radicals, calculated (isolated molecules, 298.15 K, ±0.03 eV)

radical	anion	electron affinity (eV)
C=C[CH]S(=O)(=O)C1CCSc2nnc(C)c(S)c2C1C(C)=O	C=C[CH-]S(=O)(=O)C1CCSc2nnc(C)c(S)c2C1C(C)=O	2.523
C=CCS(=O)(=O)[C]1CCSc2nnc(C)c(S)c2C1C(C)=O	C=CCS(=O)(=O)[C-]1CCSc2nnc(C)c(S)c2C1C(C)=O	2.735
C=CCS(=O)(=O)C1CCSc2nnc(C)c(S)c2[C]1C(C)=O	C=CCS(=O)(=O)C1CCSc2nnc(C)c(S)c2[C-]1C(C)=O	3.166
C=CCS(=O)(=O)C1CCSc2nnc(C)c([S])c2C1C(C)=O	C=CCS(=O)(=O)C1CCSc2nnc(C)c([S-])c2C1C(C)=O	3.726